## Bond lengths and angles of CC(=O)N[C@H]1NCCC[C@H]1[C@H](Br)CO (calculated, gas phase, atoms numbered as in the SMILES, hydrogens last)

bond: length (Å)
C1-C2: 1.507
C2=O3: 1.223
C2-N4: 1.355
N4-C5: 1.442
C5-N6: 1.460
N6-C7: 1.466
C7-C8: 1.522
C8-C9: 1.530
C9-C10: 1.536
C10-C11: 1.535
C11-Br12: 1.976
C11-C13: 1.514
C13-O14: 1.419
C10-C5: 1.532
C1-H15: 1.088
C1-H16: 1.087
C1-H17: 1.088
N4-H18: 1.009
C5-H19: 1.101
N6-H20: 1.014
C7-H21: 1.100
C7-H22: 1.089
C8-H23: 1.091
C8-H24: 1.090
C9-H25: 1.092
C9-H26: 1.090
C10-H27: 1.092
C11-H28: 1.085
C13-H29: 1.091
C13-H30: 1.089
O14-H31: 0.963

angle: value (degrees)
C1-C2-O3: 122.2
C1-C2-N4: 115.8
O3-C2-N4: 122.0
C2-N4-C5: 120.2
N4-C5-N6: 111.6
N4-C5-C10: 113.1
N6-C5-C10: 108.8
C5-N6-C7: 108.7
N6-C7-C8: 110.2
C7-C8-C9: 111.4
C8-C9-C10: 111.5
C9-C10-C11: 110.2
C9-C10-C5: 106.2
C11-C10-C5: 114.2